Calculated proton affinities (gas phase, 298.15 K, machine-learned potential, ±0.02 eV)

COCNCS(C)(=O)=O:

ion formed: atom; proton affinity (eV)
COC[NH2+]CS(C)(=O)=O: N; 9.204
C[OH+]CNCS(C)(=O)=O: O; 9.151

C=Cc1nccc2c[nH]nc12:

C=Cc1[nH+]ccc2c[nH]nc12: N; 10.104
C=Cc1nccc2c[nH][nH+]c12: N; 9.226

CC(=O)Nc1ccnc(C(C)(C)C)c1:

CC(=O)Nc1cc[nH+]c(C(C)(C)C)c1: N; 10.240
CC(=[OH+])Nc1ccnc(C(C)(C)C)c1: O; 9.095

NNCOc1ccc(C=C(SCO)C(F)F)s1:

N[NH2+]COc1ccc(C=C(SCO)C(F)F)s1: N; 9.474
[NH3+]NCOc1ccc(C=C(SCO)C(F)F)s1: N; 9.159
NNCOc1ccc(C=C([SH+]CO)C(F)F)s1: S; 8.767
NNCOc1ccc(C=C(SC[OH2+])C(F)F)s1: O; 8.528

CC(=O)N1CCC(N)CC1:

CC(=[OH+])N1CCC(N)CC1: O; 9.702
CC(=O)N1CCC([NH3+])CC1: N; 9.673

COC(C)CCN:

COC(C)CC[NH3+]: N; 10.089

COC(=O)CC(=O)SC:

COC(=O)CC(=[OH+])SC: O; 9.156
COC(=[OH+])CC(=O)SC: O; 9.140
COC(=O)CC(=O)[SH+]C: S; 8.391

NC(=O)c1cccc2ccc(N)cc12:

NC(=[OH+])c1cccc2ccc(N)cc12: O; 9.555
NC(=O)c1cccc2ccc([NH3+])cc12: N; 9.316

CN(C)COC(=N)Cc1ccco1:

C[NH+](C)COC(=N)Cc1ccco1: N; 10.156
CN(C)COC(=[NH2+])Cc1ccco1: N; 10.118

CCCC(CCOC(C)=O)C(C)(C)C:

CCCC(CCOC(C)=[OH+])C(C)(C)C: O; 8.787
CCCC(CC[OH+]C(C)=O)C(C)(C)C: O; 7.999